Calculated positions (Å) and forces (meV/Å, ±9), one bond to hydrogen stretched or pressed. Atoms in the order of the SMILES, hydrogens last

| molecule | bond | relaxed length (Å) | length (Å) | force on H, away from its neighbour (meV/Å) | energy above the relaxed shape (meV) |
| --- | --- | --- | --- | --- | --- |
| C=CC[C@H]1C[C@@H]1/C=C\CO | C1–H11 | 1.080 | 0.993 | 3970 | 159 |
| C=C[C@H]1C[C@@H]1[Si](C)(C)C | C8–H20 | 1.091 | 1.310 | -3924 | 524 |
| C=C(CO/C=C\C#CC)c1ccc(OC)cc1 | C11–H27 | 1.081 | 1.297 | -4176 | 551 |
| CC(C)c1ccc([Si](C)(C)C)cc1 | C2–H17 | 1.092 | 1.311 | -3760 | 506 |
| N#C[SiH2]OCC(=O)O | C5–H11 | 1.088 | 1.002 | 3727 | 148 |
| CN(/C=C\C#N)Cc1ccc(F)cc1 | C3–H18 | 1.083 | 1.192 | -2794 | 169 |
| COC/C=C\CCl | C1–H8 | 1.094 | 1.203 | -2504 | 150 |

# C=CC[C@H]1C[C@@H]1/C=C\CO

24
positions, forces
C -1.544 -1.860 -0.036 425 3823 92
C -2.214 -1.119 0.848 39 63 -47
C -2.133 0.375 0.972 14 13 15
C -1.272 1.036 -0.067 -27 -7 -7
C -0.549 2.308 0.246 -8 24 -13
C 0.228 1.018 0.116 10 -4 0
C 1.073 0.804 -1.070 2 -1 -33
C 2.160 0.028 -1.163 -20 10 56
C 2.747 -0.800 -0.064 33 10 -35
O 2.699 -2.191 -0.377 -29 -13 2
H -1.652 -2.847 -0.058 -437 -3945 -85
H -0.868 -1.413 -0.753 -18 59 20
H -2.880 -1.614 1.547 2 -11 5
H -1.749 0.626 1.967 -4 3 0
H -3.144 0.790 0.936 -9 4 -1
H -1.611 0.922 -1.089 4 0 -1
H -0.662 2.725 1.236 4 -5 2
H -0.431 3.034 -0.546 -1 -10 15
H 0.563 0.579 1.044 3 -7 11
H 0.745 1.326 -1.964 8 -9 19
H 2.658 -0.052 -2.120 17 1 -33
H 3.806 -0.574 0.055 -21 -6 -4
H 2.257 -0.605 0.890 -10 5 15
H 1.780 -2.412 -0.547 23 7 8

# C=C[C@H]1C[C@@H]1[Si](C)(C)C

25
positions, forces
C 0.595 3.282 1.079 -22 18 -45
C -0.037 2.971 -0.053 5 10 44
C -0.234 1.603 -0.584 22 -16 -10
C 0.802 1.009 -1.498 -9 -9 -34
C 0.603 0.439 -0.109 -42 -14 0
Si -0.141 -1.245 0.142 216 47 78
C -1.541 -1.500 -1.071 -59 -47 38
C -0.797 -1.376 1.887 2508 413 2201
C 1.170 -2.545 -0.142 13 31 9
H 1.003 2.520 1.728 10 -16 13
H 0.714 4.311 1.384 -1 -4 4
H -0.448 3.771 -0.659 2 3 -1
H -1.258 1.375 -0.855 -11 5 -6
H 0.462 0.434 -2.349 2 10 12
H 1.694 1.594 -1.668 1 4 1
H 1.389 0.713 0.585 10 -5 13
H -1.942 -2.510 -0.967 6 19 -6
H -2.362 -0.804 -0.897 -5 10 -3
H -1.214 -1.384 -2.105 21 10 1
H 0.161 -1.208 2.764 -2885 -509 -2611
H -1.244 -2.356 2.067 137 15 156
H -1.558 -0.619 2.075 111 59 159
H 1.558 -2.492 -1.160 -3 -4 -8
H 0.773 -3.548 0.015 -7 -31 3
H 2.011 -2.409 0.540 -24 1 -5

# C=C(CO/C=C\C#CC)c1ccc(OC)cc1

33
positions, forces
C -1.069 2.723 -0.443 29 11 7
C -0.356 1.904 0.336 4 47 2
C 0.867 2.401 1.070 33 -8 -12
O 1.342 3.650 0.587 -4 9 -23
C 2.088 3.670 -0.536 -19 22 22
C 2.503 2.685 -1.352 29 -19 -29
C 2.260 1.284 -1.286 -1 2 0
C 2.091 0.087 -1.284 2 27 3
C 1.858 -1.352 -1.232 5 -15 1
C -0.711 0.488 0.552 124 125 156
C -0.340 -0.185 1.726 1843 1789 2624
C -0.665 -1.515 1.928 114 63 202
C -1.371 -2.221 0.954 -4 65 -38
O -1.640 -3.522 1.239 8 10 9
C -2.369 -4.250 0.272 6 -26 -17
C -1.739 -1.578 -0.226 -5 -43 2
C -1.401 -0.242 -0.415 14 -15 46
H -0.762 3.746 -0.597 -8 -17 4
H -1.969 2.386 -0.934 -21 -5 -12
H 1.661 1.656 1.030 -18 19 8
H 0.623 2.588 2.116 4 11 -8
H 2.376 4.687 -0.762 1 -3 0
H 3.114 3.026 -2.179 -18 -9 12
H 1.198 -1.667 -2.039 1 -4 1
H 1.387 -1.627 -0.288 2 4 -9
H 2.795 -1.899 -1.324 -10 -1 5
H 0.310 0.442 2.657 -2102 -2048 -2971
H -0.384 -2.027 2.837 -5 -12 -2
H -3.348 -3.802 0.096 -2 2 -3
H -2.495 -5.248 0.679 5 17 0
H -1.823 -4.311 -0.672 -10 3 16
H -2.267 -2.103 -1.006 -5 -4 -7
H -1.657 0.233 -1.352 5 6 11

# CC(C)c1ccc([Si](C)(C)C)cc1

33
positions, forces
C -2.942 -2.885 -0.840 -39 53 -243
C -1.669 -2.529 -1.606 -848 843 -2862
C -0.764 -3.753 -1.742 -97 66 -229
C -0.943 -1.374 -0.961 -86 76 -241
C -0.759 -0.176 -1.644 55 88 4
C -0.090 0.894 -1.054 -22 -33 -20
C 0.420 0.808 0.244 5 -12 19
Si 1.326 2.227 1.060 -3 16 24
C 1.404 3.675 -0.118 -2 -3 4
C 0.414 2.723 2.615 25 -16 -2
C 3.054 1.678 1.511 -13 -21 2
C 0.227 -0.403 0.926 -15 -5 -35
C -0.439 -1.471 0.340 6 -23 6
H -2.702 -3.230 0.167 52 6 7
H -3.601 -2.022 -0.750 -5 -4 4
H -3.484 -3.684 -1.347 15 22 19
H -2.013 -2.143 -2.811 984 -1110 3455
H -0.467 -4.123 -0.760 -15 33 41
H 0.141 -3.514 -2.299 -3 -3 7
H -1.286 -4.559 -2.259 20 24 21
H -1.140 -0.079 -2.654 -6 -18 22
H 0.032 1.808 -1.622 2 0 1
H 1.920 4.514 0.350 3 -2 -2
H 1.943 3.419 -1.031 3 2 -2
H 0.406 4.014 -0.398 -3 4 -2
H 0.923 3.544 3.123 -2 -1 2
H -0.603 3.043 2.387 -16 11 -4
H 0.349 1.888 3.315 0 2 -4
H 3.609 2.483 1.995 4 7 2
H 3.609 1.368 0.625 2 5 4
H 3.028 0.831 2.199 3 4 -10
H 0.604 -0.518 1.936 0 -5 3
H -0.566 -2.389 0.899 -4 -11 11

# N#C[SiH2]OCC(=O)O

13
positions, forces
N -1.889 -0.116 2.325 -15 16 20
C -1.345 -0.773 1.540 13 -13 -10
Si -0.510 -1.751 0.202 -11 -18 -21
O -0.337 -0.787 -1.104 -17 -77 28
C -0.088 0.588 -1.139 -1094 -797 3254
C 0.960 0.990 -0.134 -5 -11 114
O 1.383 0.252 0.717 3 7 -7
O 1.341 2.262 -0.287 -19 -10 -35
H -1.458 -2.792 -0.211 7 9 5
H 0.710 -2.352 0.734 -1 0 4
H 0.225 0.839 -2.057 1143 905 -3430
H -0.993 1.161 -0.921 -12 -12 68
H 1.975 2.457 0.415 8 1 9

# CN(/C=C\C#N)Cc1ccc(F)cc1

25
positions, forces
C -2.161 -0.271 -1.217 36 25 -36
N -1.026 -1.107 -0.878 -179 -59 45
C -1.223 -2.197 -0.108 -2471 -538 337
C -0.364 -3.067 0.488 -109 -5 15
C 1.050 -3.010 0.497 52 20 -8
N 2.212 -2.974 0.533 -52 -7 -3
C 0.284 -0.528 -1.157 33 -1 6
C 0.614 0.640 -0.259 -15 -2 -11
C 0.327 1.942 -0.667 9 -4 12
C 0.590 3.030 0.158 -5 -33 -25
C 1.150 2.789 1.398 10 -43 -3
F 1.415 3.830 2.202 -2 21 17
C 1.458 1.512 1.835 -11 -14 -9
C 1.185 0.437 0.998 2 63 19
H -3.079 -0.834 -1.081 -16 -5 2
H -2.091 0.033 -2.262 6 10 9
H -2.200 0.626 -0.596 3 -1 2
H -2.379 -2.444 0.048 2710 573 -364
H -0.804 -3.894 1.021 2 -12 3
H 1.037 -1.304 -1.069 3 3 -4
H 0.273 -0.195 -2.196 -14 -3 -1
H -0.101 2.112 -1.647 5 11 1
H 0.377 4.042 -0.149 -3 23 -1
H 1.908 1.372 2.807 -1 4 -9
H 1.441 -0.563 1.318 9 -25 8

# COC/C=C\CCl

16
positions, forces
C -1.314 1.445 -0.865 936 1325 1455
O -2.018 0.482 -0.106 142 180 -52
C -1.158 -0.259 0.739 -27 -42 0
C -0.310 -1.212 -0.048 -27 -7 4
C 1.022 -1.230 -0.136 39 -1 -19
C 1.957 -0.308 0.563 -8 1 -4
Cl 2.768 0.765 -0.632 2 -1 -4
H -0.747 2.224 -0.145 -1160 -1611 -1526
H -2.051 1.977 -1.458 31 71 60
H -0.578 0.983 -1.527 69 56 80
H -1.813 -0.814 1.409 6 -2 -8
H -0.554 0.422 1.345 -3 21 -6
H -0.869 -1.936 -0.629 3 3 2
H 1.494 -1.962 -0.782 -8 6 12
H 1.467 0.343 1.276 -2 2 2
H 2.756 -0.849 1.061 5 -1 5